Computed reaction enthalpies from bond strengths (isolated molecules, 298.15 K, bond dissociation enthalpies in kJ/mol, ±2 kJ/mol):

C#CCCc1cccc(C2CC2)c1 + ClCl → Cl + C#CCCc1ccc(Cl)c(C2CC2)c1
Broken: H-C in C#CCCc1cccc(C2CC2)c1 470.2, Cl-Cl in ClCl 242.0
Formed: H-Cl in Cl 431.1, C-Cl in C#CCCc1ccc(Cl)c(C2CC2)c1 402.3
ΔH = 712.2 - 833.4 = -121.2 kJ/mol

C[Si](C)(C)CCCBr + BrBr → Br + C[Si](C)(C)C(Br)CCBr
Broken: H-C in C[Si](C)(C)CCCBr 411.0, Br-Br in BrBr 192.5
Formed: H-Br in Br 364.7, C-Br in C[Si](C)(C)C(Br)CCBr 294.2
ΔH = 603.5 - 658.9 = -55.4 kJ/mol